# Calculated bond dissociation enthalpies (gas phase, 298.15 K, some bonds left out, ±2 kJ/mol)

## COC=COC(C)=O

bond	radicals formed	bond dissociation enthalpy (kJ/mol)
C-H	COC=[C]OC(C)=O + hydrogen atom, [H]	473
C-H	CO[C]=COC(C)=O + hydrogen atom, [H]	462
C-O	methoxy radical, C[O] + [CH]=COC(C)=O	416
C-H	[CH2]C(=O)OC=COC + hydrogen atom, [H]	411
C-H	[CH2]OC=COC(C)=O + hydrogen atom, [H]	408
C-O	[CH]=COC + CC([O])=O	407
C-C	COC=CO[C]=O + methyl radical, [CH3]	399
C-O	COC=C[O] + acetyl radical, C[C]=O	283
C-O	methyl radical, [CH3] + CC(=O)OC=C[O]	239

## CCC(C)OO

bond	radicals formed	bond dissociation enthalpy (kJ/mol)
C-H	[CH2]C(CC)OO + hydrogen atom, [H]	429
C-H	[CH2]CC(C)OO + hydrogen atom, [H]	424
C-H	C[CH]C(C)OO + hydrogen atom, [H]	415
C-C	methyl radical, [CH3] + [CH2]C(C)OO	378
O-H	CCC(C)O[O] + hydrogen atom, [H]	353
C-O	C[CH]CC + [O]O	298
O-O	CCC(C)[O] + hydroxyl radical, [OH]	188

## CC(=O)OCN=CCN

bond	radicals formed	bond dissociation enthalpy (kJ/mol)
N-H	CC(=O)OCN=CC[NH] + hydrogen atom, [H]	420
C-H	[CH2]C(=O)OCN=CCN + hydrogen atom, [H]	412
C-H	CC(=O)OCN=[C]CN + hydrogen atom, [H]	409
C-O	acetyl radical, C[C]=O + NCC=NC[O]	407
C-C	methyl radical, [CH3] + NCC=NCO[C]=O	396
C-H	CC(=O)O[CH]N=CCN + hydrogen atom, [H]	357
C-C	[CH]=NCOC(C)=O + [CH2]N	355
C-O	CC([O])=O + [CH2]N=CCN	330
C-N	[CH2]OC(C)=O + [N]=CCN	319
C-N	[CH2]C=NCOC(C)=O + amino radical, [NH2]	316
C-H	CC(=O)OCN=C[CH]N + hydrogen atom, [H]	316

## COc1nc(C(F)(F)F)co1

bond	radicals formed	bond dissociation enthalpy (kJ/mol)
C-F	COc1nc([C](F)F)co1 + fluorine atom, [F]	520
C-H	COc1nc(C(F)(F)F)[c]o1 + hydrogen atom, [H]	516
C-C	COc1n[c]co1 + F[C](F)F	484
C-O	methoxy radical, C[O] + FC(F)(F)c1co[c]n1	480
C-H	[CH2]Oc1nc(C(F)(F)F)co1 + hydrogen atom, [H]	421
C-O	methyl radical, [CH3] + [O]c1nc(C(F)(F)F)co1	253

## C[Si](C)(C)CC=S

bond	radicals formed	bond dissociation enthalpy (kJ/mol)
C-H	[CH2][Si](C)(C)CC=S + hydrogen atom, [H]	424
C-Si	methyl radical, [CH3] + C[Si](C)CC=S	385
C-H	C[Si](C)(C)C[C]=S + hydrogen atom, [H]	377
C-C	[CH2][Si](C)(C)C + [CH]=S	362
C-H	C[Si](C)(C)[CH]C=S + hydrogen atom, [H]	349
C-Si	C[Si](C)C + [CH2]C=S	313

## CCc1c[nH]c(Cl)n1

bond	radicals formed	bond dissociation enthalpy (kJ/mol)
C-H	CCc1[c][nH]c(Cl)n1 + hydrogen atom, [H]	504
C-C	ethyl radical, [CH2]C + Clc1n[c]c[nH]1	458
C-H	[CH2]Cc1c[nH]c(Cl)n1 + hydrogen atom, [H]	427
C-Cl	CCc1c[nH][c]n1 + chlorine atom, [Cl]	414
N-H	CCC1=C[N]C(Cl)=N1 + hydrogen atom, [H]	377
C-H	C[CH]c1c[nH]c(Cl)n1 + hydrogen atom, [H]	370
C-C	methyl radical, [CH3] + [CH2]c1c[nH]c(Cl)n1	330

## CC#CC1NC1C1CCC1

bond	radicals formed	bond dissociation enthalpy (kJ/mol)
C-C	[C]#CC + [CH]1NC1C1CCC1	548
C-C	methyl radical, [CH3] + [C]#CC1NC1C1CCC1	517
C-H	CC#CC1N[C]1C1CCC1 + hydrogen atom, [H]	431
C-H	CC#CC1NC1C1[CH]CC1 + hydrogen atom, [H]	423
C-H	CC#CC1NC1C1C[CH]C1 + hydrogen atom, [H]	420
C-C	CC#CC1[CH]N1 + [CH]1CCC1	410
C-H	CC#C[C]1NC1C1CCC1 + hydrogen atom, [H]	408
C-H	CC#CC1NC1[C]1CCC1 + hydrogen atom, [H]	408
N-H	CC#CC1[N]C1C1CCC1 + hydrogen atom, [H]	403
C-H	[CH2]C#CC1NC1C1CCC1 + hydrogen atom, [H]	377

## CN(C)c1nc(-c2ccccc2)co1

bond	radicals formed	bond dissociation enthalpy (kJ/mol)
C-C	CN(C)c1n[c]co1 + phenyl radical, [c]1ccccc1	527
C-H	CN(C)c1nc(-c2ccccc2)[c]o1 + hydrogen atom, [H]	492
C-H	CN(C)c1nc(-c2cc[c]cc2)co1 + hydrogen atom, [H]	472
C-H	CN(C)c1nc(-c2c[c]ccc2)co1 + hydrogen atom, [H]	471
C-H	CN(C)c1nc(-c2[c]cccc2)co1 + hydrogen atom, [H]	470
C-N	C[N]C + [c]1nc(-c2ccccc2)co1	453
C-H	[CH2]N(C)c1nc(-c2ccccc2)co1 + hydrogen atom, [H]	386
C-N	methyl radical, [CH3] + C[N]c1nc(-c2ccccc2)co1	291